Calculated positions (Å) and forces (eV/Å, ±0.009), distorted molecules. Atoms in the order of the SMILES, hydrogens last

C[C@@H](CCO)OC(=O)CCl:

Energy above the relaxed shape: 1.48 eV

{"atoms": ["C", "C", "C", "C", "O", "O", "C", "O", "C", "Cl", "H", "H", "H", "H", "H", "H", "H", "H", "H", "H", "H"],
 "positions": [[0.17, 2.19, 0.11], [0.16, 0.73, -0.34], [1.68, 0.23, -0.35], [1.74, -1.18, -0.85], [1.32, -1.22, -2.13], [-0.51, -0.13, 0.51], [-1.77, -0.14, 0.42], [-2.51, 0.51, -0.45], [-2.46, -1.0, 1.52], [-2.18, -0.32, 3.17], [-0.85, 2.53, 0.16], [0.59, 2.24, 1.11], [0.72, 2.82, -0.5], [-0.26, 0.63, -1.33], [2.05, 0.2, 0.67], [2.2, 0.86, -0.92], [2.81, -1.63, -0.77], [1.18, -1.86, -0.28], [1.35, -2.11, -2.48], [-1.98, -2.07, 1.31], [-3.53, -0.99, 1.28]],
 "forces": [[-1.54, -1.95, 1.46], [3.68, 1.26, -1.32], [-3.98, -2.68, 2.33], [3.39, -0.84, 1.02], [-0.93, 0.19, -2.96], [1.13, -0.32, 1.03], [-6.66, 2.39, -2.05], [3.58, -2.86, 3.57], [1.09, -1.26, -1.91], [0.0, -0.61, -0.91], [-0.45, 0.39, 0.0], [0.13, 0.06, 0.33], [1.03, 0.88, -1.41], [-0.05, 0.01, -0.18], [0.02, 0.37, 0.22], [2.35, 2.55, -2.38], [-1.12, 1.02, -0.03], [-1.13, -0.67, 1.39], [0.01, 0.08, 0.1], [-1.15, 2.07, 1.28], [0.61, -0.09, 0.41]]}

Bond to hydrogen, length, relaxed length, force on H away from its neighbour:
C1–H11 1.08 1.09 0.55
C1–H12 1.09 1.08 0.36
C1–H13 1.04 1.09 1.91
C2–H14 1.08 1.08 0.18
C3–H15 1.09 1.09 0.20
C3–H16 1.00 1.09 4.20
C4–H17 1.16 1.10 -1.43
C4–H18 1.05 1.09 1.79
O5–H19 0.96 0.96 -0.11
C9–H20 1.19 1.08 -2.55
C9–H21 1.10 1.08 -0.69

C[C@@H](CO)C1CC1:

Energy above the relaxed shape: 0.22 eV

{"atoms": ["C", "C", "C", "O", "C", "C", "C", "H", "H", "H", "H", "H", "H", "H", "H", "H", "H", "H", "H"],
 "positions": [[-0.71, -1.75, -0.65], [0.16, -0.68, 0.03], [1.59, -0.78, -0.46], [2.48, 0.11, 0.19], [-0.41, 0.71, -0.17], [-0.16, 1.76, 0.84], [-1.55, 1.14, 0.68], [-0.78, -1.59, -1.74], [-1.79, -1.68, -0.33], [-0.33, -2.74, -0.47], [0.17, -0.87, 1.06], [1.95, -1.77, -0.29], [1.57, -0.6, -1.54], [2.09, 0.94, 0.17], [-0.42, 1.05, -1.2], [-0.05, 2.82, 0.48], [0.38, 1.5, 1.75], [-1.93, 0.49, 1.44], [-2.29, 1.77, 0.2]],
 "forces": [[-1.34, 0.73, -0.11], [-0.32, -0.05, -1.37], [-0.59, 0.69, -0.16], [0.91, -2.14, -0.02], [0.14, -0.67, -0.74], [-0.18, 1.68, 0.44], [0.19, 0.74, -0.38], [0.36, -0.04, 0.17], [1.26, -0.13, 0.0], [0.02, -0.27, 0.04], [0.0, -0.3, 1.6], [0.4, -0.66, 0.11], [0.24, 0.03, -0.15], [-0.9, 2.07, -0.05], [-0.06, -0.12, 0.03], [-0.07, -1.44, 0.58], [-0.11, 0.14, -0.36], [0.05, -0.2, 0.2], [0.0, -0.08, 0.14]]}

Bond to hydrogen, length, relaxed length, force on H away from its neighbour:
C1–H8 1.10 1.09 -0.20
C1–H9 1.13 1.09 -1.21
C1–H10 1.08 1.09 0.26
C2–H11 1.05 1.10 1.63
C3–H12 1.07 1.09 0.76
C3–H13 1.10 1.10 0.15
O4–H14 0.92 0.95 2.26
C5–H15 1.08 1.09 -0.07
C6–H16 1.12 1.08 -1.55
C6–H17 1.09 1.09 -0.39
C7–H18 1.07 1.08 0.25
C7–H19 1.08 1.08 -0.11

C=C[C@@H](SC)S/C=C\S:

Energy above the relaxed shape: 3.17 eV

{"atoms": ["C", "C", "C", "S", "C", "S", "C", "C", "S", "H", "H", "H", "H", "H", "H", "H", "H", "H", "H"],
 "positions": [[-1.95, 0.39, -2.18], [-1.85, 0.32, -0.74], [-0.59, 0.67, 0.1], [-1.1, 1.85, 1.25], [0.6, 2.22, 1.95], [-0.29, -0.95, 0.96], [0.29, -1.78, -0.32], [1.65, -2.53, -0.53], [2.72, -2.6, 0.91], [-2.72, 0.17, -2.85], [-1.0, 0.71, -2.63], [-2.92, 0.0, -0.32], [0.2, 0.92, -0.56], [1.26, 2.68, 1.1], [1.06, 1.36, 2.34], [0.45, 2.97, 2.63], [-0.16, -1.84, -1.2], [1.89, -3.14, -1.24], [2.01, -1.77, 1.61]],
 "forces": [[3.54, 0.64, 4.55], [-3.25, -0.11, -3.99], [-3.52, -2.33, -0.93], [1.26, 1.27, 1.23], [0.02, 0.61, -4.1], [0.03, 1.54, 2.06], [7.94, -4.84, -1.38], [-5.35, 6.51, 8.09], [0.63, -1.16, -1.84], [-1.2, -0.36, -0.01], [-0.42, -0.12, -0.21], [2.85, 0.73, 0.1], [1.03, 0.34, -0.42], [-1.28, -1.05, 1.48], [0.47, -1.15, 0.56], [-0.29, 1.62, 1.88], [-2.62, 0.13, -3.36], [0.98, -3.23, -4.44], [-0.82, 0.97, 0.76]]}

Bond to hydrogen, length, relaxed length, force on H away from its neighbour:
C1–H10 1.04 1.08 0.97
C1–H11 1.10 1.08 -0.31
C2–H12 1.19 1.09 -2.72
C3–H13 1.06 1.10 1.11
C5–H14 1.17 1.09 -2.21
C5–H15 1.05 1.08 1.36
C5–H16 1.02 1.09 2.48
C7–H17 0.99 1.08 4.17
C8–H18 0.97 1.08 5.54
S9–H19 1.30 1.34 1.48

COCCCOc1ccccc1:

Energy above the relaxed shape: 10.53 eV

{"atoms": ["C", "O", "C", "C", "C", "O", "C", "C", "C", "C", "C", "C", "H", "H", "H", "H", "H", "H", "H", "H", "H", "H", "H", "H", "H", "H"],
 "positions": [[0.12, 2.83, -2.78], [-0.59, 1.6, -2.48], [-1.47, 1.94, -1.51], [-2.18, 0.89, -0.94], [-1.31, -0.39, -0.67], [-0.7, 0.01, 0.68], [0.29, -0.92, 1.3], [0.92, -0.48, 2.43], [1.81, -1.34, 3.09], [1.99, -2.58, 2.56], [1.5, -2.91, 1.37], [0.63, -2.43, 0.58], [0.73, 2.55, -3.81], [0.69, 3.08, -2.15], [-0.43, 3.76, -3.11], [-0.7, 2.27, -0.53], [-2.07, 2.65, -1.54], [-2.6, 0.4, -1.89], [-2.64, 1.14, -0.32], [-1.91, -1.47, -0.55], [-0.32, -0.67, -1.22], [0.48, 0.39, 2.98], [2.24, -0.82, 4.06], [2.71, -3.33, 2.99], [1.69, -4.12, 1.05], [0.38, -2.45, -0.33]],
 "forces": [[-5.64, -3.88, -12.64], [0.34, 2.14, -2.21], [8.95, -3.06, 6.04], [11.76, -12.73, -18.62], [1.74, -1.58, 3.52], [1.29, -2.81, 0.63], [-1.96, -0.83, -4.21], [-1.88, 0.39, 0.3], [0.38, 2.29, 2.31], [3.6, -0.3, 3.99], [1.75, -9.44, -2.13], [-1.86, 9.7, 7.11], [-1.24, 0.68, 2.68], [7.73, 2.8, 8.91], [-0.51, -1.36, 0.51], [-1.87, -0.15, -1.98], [-5.04, 7.16, -1.9], [-1.42, 0.92, 1.16], [-12.61, 5.66, 16.14], [1.2, 3.02, -0.18], [-2.28, 1.08, -0.21], [0.84, -0.57, -0.92], [-0.56, -2.01, -2.02], [-0.93, 1.11, -0.17], [0.26, 3.07, 0.79], [-2.06, -1.31, -6.9]]}

Bond to hydrogen, length, relaxed length, force on H away from its neighbour:
C1–H13 1.23 1.09 -3.02
C1–H14 0.89 1.09 12.10
C1–H15 1.13 1.09 -1.02
C3–H16 1.29 1.09 -2.66
C3–H17 0.93 1.10 8.78
C4–H18 1.15 1.09 -0.83
C4–H19 0.81 1.08 21.22
C5–H20 1.24 1.09 -3.23
C5–H21 1.17 1.10 -2.10
C8–H22 1.12 1.08 -1.23
C9–H23 1.18 1.08 -2.75
C10–H24 1.13 1.09 -1.40
C11–H25 1.27 1.09 -3.10
C12–H26 0.94 1.08 7.23